**Bond dissociation enthalpies, calculated (gas phase, 298.15 K, some bonds left out, ±2 kJ/mol)**

C=Cc1nc(C(C)=O)co1

| bond | radicals formed | bond dissociation enthalpy (kJ/mol) |
| --- | --- | --- |
| C-C | C=Cc1nc([C]=O)co1 + [CH3] (methyl radical) | 370 |
| C-H | [CH2]C(=O)c1coc(C=C)n1 + [H] (hydrogen atom) | 400 |
| C-C | C=Cc1n[c]co1 + C[C]=O (acetyl radical) | 440 |
| C-H | C=[C]c1nc(C(C)=O)co1 + [H] (hydrogen atom) | 453 |
| C-H | [CH]=Cc1nc(C(C)=O)co1 + [H] (hydrogen atom) | 472 |
| C-H | C=Cc1nc(C(C)=O)[c]o1 + [H] (hydrogen atom) | 511 |
| C-C | [CH]=C (vinyl radical) + CC(=O)c1co[c]n1 | 527 |

NCC1CNCOC1

| bond | radicals formed | bond dissociation enthalpy (kJ/mol) |
| --- | --- | --- |
| C-C | [CH2]N + [CH]1CNCOC1 | 347 |
| C-N | [NH2] (amino radical) + [CH2]C1CNCOC1 | 354 |
| C-H | N[CH]C1CNCOC1 + [H] (hydrogen atom) | 378 |
| C-H | NCC1CN[CH]OC1 + [H] (hydrogen atom) | 395 |
| C-H | NCC1[CH]OCNC1 + [H] (hydrogen atom) | 396 |
| C-H | NCC1[CH]NCOC1 + [H] (hydrogen atom) | 397 |
| N-H | NCC1C[N]COC1 + [H] (hydrogen atom) | 411 |
| N-H | [NH]CC1CNCOC1 + [H] (hydrogen atom) | 415 |
| C-H | NC[C]1CNCOC1 + [H] (hydrogen atom) | 416 |

CCc1ccc(C(=O)OC)nn1

| bond | radicals formed | bond dissociation enthalpy (kJ/mol) |
| --- | --- | --- |
| C-C | [CH3] (methyl radical) + [CH2]c1ccc(C(=O)OC)nn1 | 332 |
| C-H | C[CH]c1ccc(C(=O)OC)nn1 + [H] (hydrogen atom) | 367 |
| C-O | CCc1ccc(C([O])=O)nn1 + [CH3] (methyl radical) | 370 |
| C-H | [CH2]OC(=O)c1ccc(CC)nn1 + [H] (hydrogen atom) | 416 |
| C-O | CCc1ccc([C]=O)nn1 + C[O] (methoxy radical) | 422 |
| C-C | CCc1cc[c]nn1 + CO[C]=O | 423 |
| C-C | [CH2]C (ethyl radical) + COC(=O)c1cc[c]nn1 | 425 |
| C-H | [CH2]Cc1ccc(C(=O)OC)nn1 + [H] (hydrogen atom) | 427 |
| C-H | CCc1[c]cc(C(=O)OC)nn1 + [H] (hydrogen atom) | 465 |
| C-H | CCc1c[c]c(C(=O)OC)nn1 + [H] (hydrogen atom) | 474 |

COC(=O)c1c(C)cccc1O

| bond | radicals formed | bond dissociation enthalpy (kJ/mol) |
| --- | --- | --- |
| C-O | [CH3] (methyl radical) + Cc1cccc(O)c1C([O])=O | 369 |
| C-H | [CH2]c1cccc(O)c1C(=O)OC + [H] (hydrogen atom) | 376 |
| O-H | COC(=O)c1c(C)cccc1[O] + [H] (hydrogen atom) | 397 |
| C-O | C[O] (methoxy radical) + Cc1cccc(O)c1[C]=O | 413 |
| C-C | COC(=O)c1[c]cccc1O + [CH3] (methyl radical) | 421 |
| C-C | CO[C]=O + Cc1[c]c(O)ccc1 | 464 |
| C-H | COC(=O)c1c(C)c[c]cc1O + [H] (hydrogen atom) | 470 |
| C-H | COC(=O)c1c(C)[c]ccc1O + [H] (hydrogen atom) | 475 |
| C-H | COC(=O)c1c(O)[c]ccc1C + [H] (hydrogen atom) | 483 |
| C-O | COC(=O)c1[c]cccc1C + [OH] (hydroxyl radical) | 486 |

CC(=O)OC1CC=CCC1

| bond | radicals formed | bond dissociation enthalpy (kJ/mol) |
| --- | --- | --- |
| C-H | CC(=O)OC1C[CH]C=CC1 + [H] (hydrogen atom) | 353 |
| C-H | CC(=O)OC1[CH]C=CCC1 + [H] (hydrogen atom) | 356 |
| C-O | CC([O])=O + [CH]1CC=CCC1 | 379 |
| C-C | [CH3] (methyl radical) + O=[C]OC1CC=CCC1 | 392 |
| C-H | [CH2]C(=O)OC1CC=CCC1 + [H] (hydrogen atom) | 412 |
| C-H | CC(=O)O[C]1CC=CCC1 + [H] (hydrogen atom) | 416 |
| C-H | CC(=O)OC1[CH]CC=CC1 + [H] (hydrogen atom) | 420 |
| C-O | C[C]=O (acetyl radical) + [O]C1CC=CCC1 | 421 |
| C-H | CC(=O)OC1C[C]=CCC1 + [H] (hydrogen atom) | 460 |
| C-H | CC(=O)OC1CC=[C]CC1 + [H] (hydrogen atom) | 460 |

CC(=O)c1ccc(S(C)(=O)=O)[nH]1

| bond | radicals formed | bond dissociation enthalpy (kJ/mol) |
| --- | --- | --- |
| C-S | CC(=O)c1ccc([S](=O)=O)[nH]1 + [CH3] (methyl radical) | 304 |
| C-C | [CH3] (methyl radical) + CS(=O)(=O)c1ccc([C]=O)[nH]1 | 368 |
| C-S | CC(=O)c1cc[c][nH]1 + C[S](=O)=O | 369 |
| C-H | [CH2]C(=O)c1ccc(S(C)(=O)=O)[nH]1 + [H] (hydrogen atom) | 403 |
| N-H | CC(=O)C1=CC=C(S(C)(=O)=O)[N]1 + [H] (hydrogen atom) | 418 |
| C-H | [CH2]S(=O)(=O)c1ccc(C(C)=O)[nH]1 + [H] (hydrogen atom) | 434 |
| C-C | C[C]=O (acetyl radical) + CS(=O)(=O)c1cc[c][nH]1 | 453 |
| C-H | CC(=O)c1[c]cc(S(C)(=O)=O)[nH]1 + [H] (hydrogen atom) | 500 |
| C-H | CC(=O)c1c[c]c(S(C)(=O)=O)[nH]1 + [H] (hydrogen atom) | 505 |